Reaction enthalpies from bond strengths (calculated, gas phase, 298.15 K, bond dissociation enthalpies in kJ/mol, from a machine-learned potential, ±1.8 kJ/mol)

CS(C)=O (dimethyl sulfoxide) + F (hydrogen fluoride) → CS(=O)CF + [H][H] (hydrogen): ΔH 108.7 kJ/mol
  broken: C-H in CS(C)=O (dimethyl sulfoxide) 424.5, F-H in F (hydrogen fluoride) 570.3
  formed: C-F in CS(=O)CF 450.7, H-H in [H][H] (hydrogen) 435.4

C#CCSCC#N + O (water) → C#CCO (hydroxymethylacetylene) + N#CCS: ΔH 59.6 kJ/mol
  broken: C-S in C#CCSCC#N 268.6, O-H in O (water) 496.4
  formed: C-O in C#CCO (hydroxymethylacetylene) 337.1, S-H in N#CCS 368.3